Distorted molecules: calculated forces (eV/Å, ±0.009) and positions (Å); atoms in the order of the SMILES, hydrogens last

## C[S@@](=O)[SiH2]OCCCl

Energy above the relaxed shape: 7.616 eV

{"atoms": ["C", "S", "O", "Si", "O", "C", "C", "Cl", "H", "H", "H", "H", "H", "H", "H", "H", "H"],
 "forces": [[-15.709, -19.415, -2.904], [10.37, 8.577, 0.539], [-9.818, -9.126, -1.522], [1.417, 5.55, -2.793], [-1.168, -1.6, 3.627], [-1.43, -4.636, -4.369], [19.27, 10.497, -1.329], [-0.301, -0.546, 0.65], [0.48, 1.928, -0.341], [14.696, 13.899, 3.765], [0.334, 2.065, -0.289], [-0.293, -0.766, -0.041], [0.441, -0.324, 0.101], [-0.372, 0.625, 0.172], [0.987, 0.369, 3.19], [-17.432, -7.586, 1.129], [-1.473, 0.488, 0.413]],
 "positions": [[2.389, -0.213, -0.48], [1.205, 0.177, -1.787], [0.108, -0.578, -1.967], [0.082, 1.438, -0.581], [-0.404, 0.923, 0.771], [-1.625, 0.325, 0.958], [-1.48, -1.418, 0.862], [-0.372, -1.809, 2.189], [2.765, -1.271, -0.788], [2.983, 0.333, -0.33], [1.867, -0.766, 0.383], [-0.963, 2.017, -1.454], [0.768, 2.723, -0.249], [-2.061, 0.494, 1.921], [-2.283, 0.442, -0.098], [-2.253, -1.722, 0.895], [-0.824, -1.689, -0.009]]}

## C=C(CC#N)CO/C=C\c1ccc(C#N)cc1

Energy above the relaxed shape: 6.665 eV

{"atoms": ["C", "C", "C", "C", "N", "C", "O", "C", "C", "C", "C", "C", "C", "C", "N", "C", "C", "H", "H", "H", "H", "H", "H", "H", "H", "H", "H", "H", "H"],
 "forces": [[-6.32, 6.047, 2.263], [7.707, -5.31, -2.155], [-2.544, 10.452, 2.312], [1.248, -12.839, -2.916], [-0.378, 5.704, 1.281], [0.753, -1.647, 0.506], [-4.713, -6.267, -0.048], [1.246, 7.604, 0.654], [-0.051, 0.786, 0.095], [3.753, -9.27, 1.765], [-0.005, 8.386, -1.39], [1.656, 4.06, 2.301], [-0.822, -8.601, -1.497], [4.333, -4.296, 3.122], [-5.189, 5.045, -3.054], [6.564, -8.28, 4.804], [-9.247, 7.969, -5.514], [0.445, -0.588, -1.904], [1.756, -1.572, 1.658], [-0.853, -1.455, -0.324], [0.632, -0.682, -0.776], [0.303, 0.896, 0.432], [-0.487, 1.037, -1.209], [-0.457, -0.619, -0.417], [-0.533, 0.993, -0.356], [-0.035, -0.574, 0.442], [-0.436, 0.504, -0.883], [0.441, 2.938, -0.033], [1.234, -0.421, 0.839]],
 "positions": [[-3.905, 1.117, 0.466], [-3.098, 0.248, 0.099], [-2.023, -0.574, 1.082], [-1.961, -1.836, 0.79], [-1.897, -3.023, 0.508], [-2.609, 0.056, -1.35], [-1.091, 0.197, -1.537], [-0.678, 1.345, -1.425], [0.514, 1.715, -0.961], [1.43, 0.863, -0.43], [2.579, 1.036, 0.262], [3.694, 0.351, 0.652], [3.531, -0.893, 0.781], [4.563, -1.839, 1.206], [5.4, -2.648, 1.677], [2.349, -1.45, 0.063], [1.47, -0.788, -0.474], [-4.153, 1.348, 1.57], [-4.567, 1.769, -0.293], [-1.096, 0.098, 1.085], [-2.488, -0.352, 2.092], [-2.825, -0.966, -1.748], [-3.071, 0.795, -1.93], [-1.305, 2.229, -1.619], [0.848, 2.72, -0.863], [2.788, 2.144, 0.287], [4.539, 0.784, 1.208], [2.243, -2.654, 0.056], [0.586, -1.144, -1.063]]}

## C=C[C@H](C[C@H](C=C)C(=O)OC)NC(C)=O

Energy above the relaxed shape: 5.451 eV

{"atoms": ["C", "C", "C", "C", "C", "C", "C", "C", "O", "O", "C", "N", "C", "C", "O", "H", "H", "H", "H", "H", "H", "H", "H", "H", "H", "H", "H", "H", "H", "H", "H", "H"],
 "forces": [[-1.924, -0.078, -2.586], [-0.89, -0.619, -3.393], [7.844, -4.24, 0.529], [-8.947, 7.079, 1.296], [2.122, -0.467, 0.866], [-2.356, -2.289, -4.639], [0.348, 1.033, 2.239], [1.521, 4.044, -2.272], [-0.792, -3.304, 3.928], [-0.121, 0.058, -0.757], [-6.75, 1.313, 6.943], [-3.867, -5.368, 2.293], [2.894, 3.63, -0.961], [-10.853, -1.094, -7.502], [-0.917, -0.857, 0.236], [0.319, -0.663, 0.972], [1.408, 0.772, 1.683], [-0.133, -0.269, 1.094], [0.326, 1.576, -1.261], [1.272, 0.205, -0.251], [1.087, -1.371, 0.669], [0.417, 0.435, 0.074], [0.345, 0.846, 1.311], [-0.025, -0.539, -0.926], [1.202, 0.327, 0.747], [0.942, 0.382, -0.671], [3.774, -2.583, -5.857], [1.227, -0.089, -0.489], [0.444, 2.359, -0.941], [-0.79, 1.768, 0.013], [10.559, -1.292, 8.199], [0.315, -0.703, -0.586]],
 "positions": [[-1.311, -3.401, -1.62], [-1.263, -2.067, -1.594], [-0.698, -1.299, -0.545], [-1.385, -0.289, 0.002], [-0.922, 0.576, 1.139], [-1.863, 1.446, 2.002], [-3.161, 1.582, 1.588], [0.175, 1.529, 0.668], [0.27, 2.188, -0.453], [1.002, 1.866, 1.683], [2.107, 2.984, 1.313], [0.77, -0.694, -1.022], [1.818, -1.528, -0.884], [3.109, -0.78, -1.432], [1.92, -2.618, -0.39], [-0.914, -4.014, -0.867], [-1.88, -3.896, -2.506], [-1.537, -1.543, -2.547], [-0.475, -2.104, 0.283], [-2.405, -0.7, 0.347], [-1.826, 0.49, -0.763], [-0.476, -0.143, 1.844], [-1.407, 1.884, 2.826], [-3.73, 2.218, 2.306], [-3.747, 1.135, 0.749], [2.519, 2.955, 2.318], [2.426, 2.482, 0.581], [1.408, 3.827, 1.169], [0.767, 0.216, -1.322], [3.014, 0.195, -1.797], [3.819, -0.85, -0.922], [3.314, -1.298, -2.346]]}

## O=C=C(Br)COC(F)(F)F

Energy above the relaxed shape: 1.007 eV

{"atoms": ["O", "C", "C", "Br", "C", "O", "C", "F", "F", "F", "H", "H"],
 "forces": [[-0.278, -3.957, 3.211], [0.035, 9.108, -6.709], [-0.457, -5.247, 2.958], [0.289, -0.014, 0.532], [0.123, -3.705, 2.498], [0.063, 2.682, -0.471], [2.607, 1.456, 1.252], [0.77, -2.117, 0.524], [-2.117, -0.171, 0.868], [-0.509, -0.471, -2.316], [-0.19, 0.662, -2.004], [-0.333, 1.775, -0.342]],
 "positions": [[0.972, 3.378, -1.212], [0.95, 2.389, -0.487], [1.042, 1.33, 0.139], [1.73, 1.44, 1.868], [0.453, 0.058, -0.309], [-0.785, -0.297, 0.446], [-1.31, -1.513, 0.252], [-0.448, -2.353, 0.782], [-2.41, -1.588, 0.892], [-1.47, -1.84, -0.98], [0.19, -0.062, -1.306], [1.112, -0.859, -0.069]]}

## COC1=CCC1

Energy above the relaxed shape: 6.999 eV

{"atoms": ["C", "O", "C", "C", "C", "C", "H", "H", "H", "H", "H", "H", "H", "H"],
 "forces": [[8.397, -7.535, -9.131], [-4.866, 9.928, 9.289], [-8.842, -11.64, -7.061], [15.107, -0.105, -2.764], [2.686, 6.35, 0.094], [-6.611, 8.307, 10.141], [2.251, 1.997, 1.265], [-1.475, -1.573, 1.603], [-2.567, 0.366, -1.271], [-3.487, 1.149, 0.88], [-1.404, -3.338, 0.702], [-1.932, -1.866, -1.372], [1.752, -2.675, 1.306], [0.991, 0.635, -3.68]],
 "positions": [[-0.627, -1.787, -1.337], [-1.216, -1.077, -0.584], [-0.376, 0.062, 0.101], [0.779, 0.361, -0.065], [0.739, 1.268, 1.092], [-0.74, 0.826, 1.075], [-1.383, -2.641, -1.83], [-0.058, -1.163, -2.279], [0.432, -2.278, -0.82], [1.829, -0.058, -0.581], [1.001, 2.548, 0.694], [1.514, 1.445, 1.969], [-1.483, 1.797, 0.707], [-1.15, 0.459, 2.241]]}

## NCC(=O)/C=C/C(=O)O

Energy above the relaxed shape: 0.166 eV

{"atoms": ["N", "C", "C", "O", "C", "C", "C", "O", "O", "H", "H", "H", "H", "H", "H", "H"],
 "forces": [[-0.023, -0.002, -0.004], [0.0, 0.002, -0.003], [-0.049, -0.062, 0.08], [0.017, -0.008, -0.022], [-0.661, -2.193, 1.122], [-0.02, -0.134, 0.059], [-0.01, 0.002, -0.008], [0.008, -0.022, -0.001], [0.011, -0.013, -0.011], [0.002, -0.006, 0.002], [0.016, 0.011, 0.006], [0.006, -0.001, -0.006], [0.002, 0.002, -0.004], [0.711, 2.394, -1.214], [-0.005, 0.014, 0.004], [-0.004, 0.016, 0.0]],
 "positions": [[-1.365, 1.916, 2.463], [-1.018, 0.68, 1.803], [-0.288, 0.816, 0.48], [-0.022, 1.895, -0.003], [0.086, -0.463, -0.192], [0.751, -0.464, -1.349], [1.119, -1.744, -1.995], [0.854, -2.841, -1.576], [1.802, -1.537, -3.137], [-1.931, 2.482, 1.845], [-0.526, 2.457, 2.627], [-0.398, 0.067, 2.462], [-1.92, 0.089, 1.621], [-0.214, -1.497, 0.319], [1.036, 0.462, -1.828], [2.006, -2.411, -3.494]]}

## C#CC[C@@H]1COC(=O)[C@@H]1N(C)C

Energy above the relaxed shape: 11.184 eV

{"atoms": ["C", "C", "C", "C", "C", "O", "C", "O", "C", "N", "C", "C", "H", "H", "H", "H", "H", "H", "H", "H", "H", "H", "H", "H", "H"],
 "forces": [[4.467, -26.103, -7.656], [-4.467, 24.641, 8.877], [11.555, -5.687, -7.415], [-4.944, -3.196, 2.175], [0.899, -6.345, 0.106], [1.035, 2.676, -0.91], [-2.488, -5.777, 3.527], [-0.904, 3.859, -0.89], [6.055, 9.507, -1.006], [-8.254, -0.223, 5.147], [-7.059, -6.874, 3.412], [5.682, 4.009, 0.56], [-1.148, 4.814, 0.042], [-2.366, -0.289, 2.486], [-7.559, 0.923, 2.528], [3.816, -0.315, -1.875], [0.722, 2.84, -0.078], [-1.336, 1.446, -1.142], [-2.134, -1.146, -0.481], [5.443, 2.968, 3.813], [-1.385, 3.167, -4.526], [2.445, 0.147, -2.248], [1.221, -0.144, -1.064], [-0.335, -1.339, -0.833], [1.037, -3.559, -2.553]],
 "positions": [[-0.275, -3.72, -1.565], [-0.416, -2.737, -1.192], [-0.714, -1.105, -0.717], [0.414, -0.771, 0.256], [0.196, -1.463, 1.641], [-0.87, -0.949, 2.278], [-0.974, 0.651, 1.558], [-1.973, 0.951, 2.053], [0.065, 0.529, 0.606], [0.04, 1.57, -0.539], [-0.218, 2.944, -0.133], [0.96, 1.508, -1.454], [0.001, -4.977, -1.676], [-0.301, -0.677, -1.771], [-1.569, -1.065, -0.344], [1.346, -1.046, 0.054], [-0.083, -2.68, 1.454], [1.163, -1.682, 2.287], [1.084, 1.01, 1.21], [0.395, 3.365, 0.457], [-0.51, 3.452, -0.902], [-1.233, 2.914, 0.638], [1.837, 1.844, -0.804], [0.924, 2.375, -2.132], [1.189, 0.547, -1.572]]}

## COc1ccc(CC(=O)/C=C/c2cccs2)cc1

Energy above the relaxed shape: 0.462 eV

{"atoms": ["C", "O", "C", "C", "C", "C", "C", "C", "O", "C", "C", "C", "C", "C", "C", "S", "C", "C", "H", "H", "H", "H", "H", "H", "H", "H", "H", "H", "H", "H", "H", "H"],
 "forces": [[-0.541, -0.656, -1.588], [0.157, 0.406, 0.444], [0.407, -2.7, -0.35], [-0.211, 1.494, 0.55], [-0.734, 0.793, -1.71], [-0.387, -2.968, -1.548], [0.102, 1.862, 0.338], [1.133, -0.451, 0.365], [-0.309, 0.159, -0.34], [-0.307, 0.205, -0.277], [-0.174, -0.108, 0.044], [-1.817, 0.1, -0.207], [1.709, -0.069, 0.776], [-0.578, -0.169, -1.136], [0.983, 0.072, 0.916], [-0.461, -0.09, 0.986], [0.493, 2.36, 0.987], [0.009, 1.274, 0.974], [0.7, -0.041, 0.206], [-0.5, -0.331, 0.797], [0.192, 0.9, 0.359], [0.058, -0.283, -0.026], [0.542, -0.218, 1.242], [0.0, -0.552, 0.191], [-0.106, -0.061, 0.153], [0.02, -0.011, -0.071], [0.117, 0.013, 0.451], [-0.392, 0.124, -0.925], [0.593, 0.059, -0.331], [-0.336, 0.02, -0.234], [0.001, -1.119, 0.08], [-0.364, -0.011, -1.119]],
 "positions": [[1.045, -3.257, -3.829], [1.509, -3.311, -2.516], [1.686, -2.108, -1.856], [2.191, -2.256, -0.566], [2.384, -1.104, 0.197], [2.117, 0.201, -0.343], [2.306, 1.388, 0.481], [1.33, 1.414, 1.653], [1.744, 1.323, 2.802], [-0.083, 1.458, 1.307], [-1.011, 1.461, 2.271], [-2.425, 1.52, 2.086], [-3.43, 1.493, 3.065], [-4.745, 1.587, 2.586], [-4.774, 1.652, 1.195], [-3.177, 1.65, 0.501], [1.638, 0.217, -1.673], [1.443, -0.916, -2.446], [0.018, -2.83, -3.918], [1.73, -2.721, -4.542], [0.962, -4.317, -4.178], [2.358, -3.23, -0.151], [2.68, -1.165, 1.201], [2.149, 2.318, -0.11], [3.322, 1.447, 0.872], [-0.355, 1.506, 0.262], [-0.662, 1.393, 3.282], [-3.142, 1.397, 4.135], [-5.654, 1.56, 3.201], [-5.623, 1.723, 0.553], [1.466, 1.245, -2.081], [1.07, -0.815, -3.419]]}